**Electron affinities of radicals (calculated, gas phase, 298.15 K, ±2 kJ/mol)**

{"radical": "Cc1ccc([O])c(O)c1", "anion": "Cc1ccc([O-])c(O)c1", "electron_affinity_kj_per_mol": 214.5}
{"radical": "Cc1ccc(O)c([O])c1", "anion": "Cc1ccc(O)c([O-])c1", "electron_affinity_kj_per_mol": 219.7}
{"radical": "Cc1cccc([N]N)c1", "anion": "Cc1cccc([N-]N)c1", "electron_affinity_kj_per_mol": 110.3}
{"radical": "Cc1cccc(N[NH])c1", "anion": "Cc1cccc(N[NH-])c1", "electron_affinity_kj_per_mol": 52.6}
{"radical": "Cc1ccccc1[N]N", "anion": "Cc1ccccc1[N-]N", "electron_affinity_kj_per_mol": 114.5}
{"radical": "Cc1ccccc1N[NH]", "anion": "Cc1ccccc1N[NH-]", "electron_affinity_kj_per_mol": 55.8}
{"radical": "Cc1ccnc([N]N)n1", "anion": "Cc1ccnc([N-]N)n1", "electron_affinity_kj_per_mol": 150.6}
{"radical": "Cc1cn(C([O])=O)nn1", "anion": "Cc1cn(C(=O)[O-])nn1", "electron_affinity_kj_per_mol": 438.8}
{"radical": "Cc1cnc(C([NH])=O)o1", "anion": "Cc1cnc(C([NH-])=O)o1", "electron_affinity_kj_per_mol": 300.3}